Conformers (calculated, isolated molecules, atoms numbered as in the SMILES, hydrogens last, ±0.1 kcal/mol)

Cc1cc(Oc2ccn[nH]2)ncc1C(C)C

conformer,shape,energy above the lowest (kcal/mol)
1,C3-C4-O5-C6 178°; C4-O5-C6-C7 -178°; C12-C13-C14-C15 -68°; hydrogen bond N10-H···N11 2.08 Å,0.00
2,C3-C4-O5-C6 179°; C4-O5-C6-C7 179°; C12-C13-C14-C15 105°; hydrogen bond N10-H···N11 2.07 Å,1.40
3,C3-C4-O5-C6 179°; C4-O5-C6-C7 -7°; C12-C13-C14-C15 -90°,1.98

O=C(Cc1ccncc1)O/N=C\Br

conformer,shape,energy above the lowest (kcal/mol)
1,O1-C2-C3-C4 100°; C2-C3-C4-C5 88°; O1-C2-O10-N11 -2°; C2-O10-N11-C12 -176°,0.00
2,O1-C2-C3-C4 95°; C2-C3-C4-C5 -72°; O1-C2-O10-N11 -2°; C2-O10-N11-C12 -179°,0.10
3,O1-C2-C3-C4 0°; C2-C3-C4-C5 90°; O1-C2-O10-N11 0°; C2-O10-N11-C12 180°,0.74
4,O1-C2-C3-C4 102°; C2-C3-C4-C5 122°; O1-C2-O10-N11 179°; C2-O10-N11-C12 176°,0.94
5,O1-C2-C3-C4 0°; C2-C3-C4-C5 -90°; O1-C2-O10-N11 180°; C2-O10-N11-C12 180°,1.43

CC(C)COC(=O)OC[C@@H]1CO1

conformer,shape,energy above the lowest (kcal/mol)
1,C1-C2-C4-O5 -59°; C2-C4-O5-C6 -82°; C4-O5-C6-O7 -1°; O5-C6-O8-C9 180°; C6-O8-C9-C10 80°,0.00
2,C1-C2-C4-O5 -62°; C2-C4-O5-C6 180°; C4-O5-C6-O7 1°; O5-C6-O8-C9 -179°; C6-O8-C9-C10 87°,0.24
3,C1-C2-C4-O5 -180°; C2-C4-O5-C6 82°; C4-O5-C6-O7 3°; O5-C6-O8-C9 -179°; C6-O8-C9-C10 -78°,0.24
4,C1-C2-C4-O5 176°; C2-C4-O5-C6 -180°; C4-O5-C6-O7 0°; O5-C6-O8-C9 -179°; C6-O8-C9-C10 -179°,0.35
5,C1-C2-C4-O5 59°; C2-C4-O5-C6 85°; C4-O5-C6-O7 1°; O5-C6-O8-C9 -179°; C6-O8-C9-C10 -178°,0.57

Cc1nc2c(n1C(C)(C)C)CC[C@@H]2S

conformer,shape,energy above the lowest (kcal/mol)
1,C5-N6-C7-C8 107°; C12-C13-S14-H32 -159°,0.00
2,C5-N6-C7-C8 104°; C12-C13-S14-H32 68°,0.84
3,C5-N6-C7-C8 -17°; C12-C13-S14-H32 -73°,1.16
4,C5-N6-C7-C8 98°; C12-C13-S14-H32 -166°,1.20

N/C=N/OC(=O)Cc1ccc(C(F)(F)F)cc1

conformer,shape,energy above the lowest (kcal/mol)
1,H18-N1-C2-N3 152°; C2-N3-O4-C5 152°; N3-O4-C5-O6 -3°; O4-C5-C7-C8 91°; C5-C7-C8-C9 60°,0.00
2,H18-N1-C2-N3 -153°; C2-N3-O4-C5 -165°; N3-O4-C5-O6 -180°; O4-C5-C7-C8 74°; C5-C7-C8-C9 -130°,0.10
3,H18-N1-C2-N3 -15°; C2-N3-O4-C5 -168°; N3-O4-C5-O6 -179°; O4-C5-C7-C8 75°; C5-C7-C8-C9 50°,0.13
4,H18-N1-C2-N3 -152°; C2-N3-O4-C5 180°; N3-O4-C5-O6 2°; O4-C5-C7-C8 96°; C5-C7-C8-C9 70°,0.15

N/C=N\OC(=O)Cc1ccc(C(F)(F)F)cc1

conformer,shape,energy above the lowest (kcal/mol)
1,H18-N1-C2-N3 166°; C2-N3-O4-C5 -173°; N3-O4-C5-O6 -179°; O4-C5-C7-C8 79°; C5-C7-C8-C9 61°,0.00
2,H18-N1-C2-N3 165°; C2-N3-O4-C5 -174°; N3-O4-C5-O6 -179°; O4-C5-C7-C8 79°; C5-C7-C8-C9 -119°,0.00
3,H18-N1-C2-N3 -12°; C2-N3-O4-C5 171°; N3-O4-C5-O6 180°; O4-C5-C7-C8 -80°; C5-C7-C8-C9 -62°,0.01
4,H18-N1-C2-N3 166°; C2-N3-O4-C5 -172°; N3-O4-C5-O6 180°; O4-C5-C7-C8 79°; C5-C7-C8-C9 58°,0.03